## Isomers, calculated (isolated molecules, 298.15 K)

### C15H27O2P (±1.2 kJ/mol)

isomer: relative enthalpy (kJ/mol)
CCC[P@](C)/C=C/[C@@H]1CC[C@H]2OC[C@@H](OC)[C@@H]2C1: 11
CCC[P@](C)/C=C/[C@@H]1CC[C@H]2OC[C@@H](OC)[C@H]2C1: 6
CCC[P@](C)/C=C/[C@H]1CC[C@@H]2OC[C@@H](OC)[C@H]2C1: 4
CCC[P@](C)/C=C/[C@@H]1CC[C@@H]2OC[C@H](OC)[C@@H]2C1: 0

### C7H11NO3 (±0.9 kJ/mol)

COC/C=C\C(=O)CC(N)=O: 5
COC/C=C/C(=O)CC(N)=O: 0

### C9H12BrNOS (±2 kJ/mol)

C[S@](=O)CC[C@@H](Br)c1ccncc1: 123
C[S@](=O)[C@H](Br)Cc1ccc(N)cc1: 100
CC(=O)N[C@H](Br)CCc1cccs1: 0

### C8H13NO (±1.9 kJ/mol)

C#C[C@H]1C[C@H](N(C)C)CO1: 225
CN(C)[C@H]1CC=CC(=O)C1: 40
C=C[C@H]1CC[C@H](CN)C1=O: 16
C=C(C)[C@H]1C(=O)N[C@@H]1CC: 15
CC(C)[C@H]1CO[C@H](C#N)C1: 12
C=C(C)[C@H]1CC[C@H](N)C1=O: 5
C=C[C@H]1C[C@H](N)CCC1=O: 4
C=C[C@H]1CCC(=O)[C@@H](N)C1: 0